Distorted molecules: calculated positions (Å), relaxed positions (Å), forces (eV/Å, ±0.009) and work on the way back, half of force times distance (eV); atoms in the order of the SMILES, hydrogens last

**C=C(C)/C(=C/N(C)C)C1CC1**

atom x y z x0 y0 z0 Fx Fy Fz work
C1 -1.470 -1.598 2.174 -1.460 -1.611 2.149 -3.665 -3.031 1.096 -0.012
C2 -0.519 -0.806 1.760 -0.398 -0.868 1.798 5.194 -1.731 5.161 0.466
C3 0.775 -0.651 2.820 0.675 -0.595 2.818 -13.238 1.417 4.031 0.698
C4 -0.077 -0.345 0.579 -0.268 -0.296 0.447 -8.007 0.623 -5.346 1.133
C5 0.846 0.521 0.295 0.776 0.522 0.175 -9.046 -2.329 -6.116 0.682
N6 0.945 1.019 -0.913 1.028 1.234 -1.000 0.717 5.773 -4.049 0.826
C7 2.137 1.807 -0.927 2.290 1.950 -0.976 1.864 5.105 -3.414 0.591
C8 -0.079 2.071 -1.440 -0.046 2.076 -1.502 0.913 -7.060 -3.104 0.094
C9 -1.502 -0.453 -0.570 -1.299 -0.662 -0.564 21.428 -12.493 -4.425 3.467
C10 -0.980 -1.162 -1.955 -0.885 -1.015 -1.966 3.780 6.187 -0.752 0.638
C11 -1.315 -2.152 -1.051 -1.353 -2.094 -1.039 -4.815 -0.037 1.882 0.102
H12 -2.376 -1.898 1.508 -2.255 -1.837 1.454 1.729 0.686 1.239 0.092
H13 -1.430 -2.150 3.216 -1.546 -2.004 3.152 -0.121 1.536 -2.198 0.189
H14 0.456 -1.191 3.752 0.445 -1.112 3.746 0.434 0.045 -0.876 0.002
H15 0.599 0.328 3.127 0.761 0.471 3.035 1.005 2.041 0.312 0.213
H16 1.579 -0.955 2.548 1.650 -0.940 2.471 9.701 -3.103 -3.707 0.464
H17 1.475 0.535 0.903 1.545 0.642 0.930 10.439 1.334 8.856 0.556
H18 3.014 1.313 -0.720 3.090 1.281 -0.668 1.677 -1.642 1.263 0.123
H19 2.507 2.190 -2.080 2.516 2.314 -1.977 -1.643 -0.931 2.799 0.079
H20 2.185 2.879 -0.300 2.266 2.812 -0.294 -0.591 -2.711 -1.253 0.063
H21 -0.148 2.914 -1.013 -0.199 2.952 -0.857 -0.849 5.593 5.118 0.527
H22 -0.988 1.627 -1.759 -0.973 1.519 -1.562 -0.899 -0.436 0.551 0.071
H23 0.271 2.501 -2.333 0.215 2.424 -2.502 1.317 -0.472 -1.808 0.134
H24 -2.205 -0.049 -0.348 -2.265 -0.180 -0.459 -15.275 7.805 4.209 -0.287
H25 0.185 -0.829 -2.176 0.170 -0.959 -2.188 -2.944 -1.223 0.836 0.097
H26 -1.535 -0.724 -2.760 -1.540 -0.723 -2.775 -0.706 -0.981 -0.656 0.006
H27 -2.393 -2.457 -1.158 -2.325 -2.534 -1.213 1.254 -0.379 0.026 0.057
H28 -0.681 -2.896 -0.604 -0.612 -2.766 -0.632 0.345 0.414 0.324 0.034

Sum of the work: 11.106 eV. Energy above the relaxed shape: 10.925 eV

**N[C@H](C=O)/C=C/CCl**

atom x y z x0 y0 z0 Fx Fy Fz work
N1 1.464 -0.351 -1.938 1.417 -0.300 -1.802 3.099 3.677 4.584 0.333
C2 0.984 0.661 -0.976 0.842 0.483 -0.731 -1.359 -3.816 7.703 1.380
C3 1.956 1.273 0.179 1.952 1.106 0.093 7.057 -4.267 -12.109 0.863
O4 3.194 1.239 -0.354 3.106 1.128 -0.252 -4.808 0.696 3.428 0.348
C5 -0.056 -0.329 0.233 -0.032 -0.363 0.147 -1.031 5.349 -2.665 0.011
C6 -1.310 -0.042 0.685 -1.256 -0.012 0.540 10.750 9.351 -10.821 1.215
C7 -1.975 -0.847 1.324 -2.090 -0.856 1.434 -10.249 -9.787 12.125 1.300
Cl8 -3.528 -1.386 0.503 -3.591 -1.370 0.592 0.007 -0.147 -0.373 -0.018
H9 0.759 -0.455 -2.558 0.784 -0.380 -2.583 -2.136 -0.226 -3.027 0.003
H10 2.307 0.178 -2.204 2.286 0.115 -2.110 -0.216 -1.107 -1.127 -0.016
H11 0.349 1.459 -1.048 0.246 1.348 -1.067 -1.983 1.851 -1.954 0.018
H12 1.833 1.578 1.095 1.624 1.572 1.038 -1.394 1.761 4.962 -0.001
H13 0.317 -1.230 0.334 0.396 -1.311 0.456 2.283 -4.335 0.866 0.319
H14 -1.654 0.858 0.119 -1.696 0.917 0.196 -0.647 -0.491 1.407 0.053
H15 -2.474 -0.266 2.205 -2.419 -0.316 2.317 0.602 -1.053 -0.952 -0.010
H16 -1.626 -1.853 1.913 -1.569 -1.760 1.733 0.025 2.542 -2.047 0.303

Sum of the work: 6.100 eV. Energy above the relaxed shape: 6.266 eV

**C#CCC(=O)O[C@H](C)Cc1ccc(N)cc1**

atom x y z x0 y0 z0 Fx Fy Fz work
C1 4.710 -0.060 -3.634 4.725 -0.078 -3.626 1.287 -0.660 0.194 0.016
C2 3.604 0.410 -3.660 3.624 0.410 -3.668 1.132 -0.330 0.071 0.011
C3 2.325 1.029 -3.707 2.303 1.024 -3.722 -0.851 1.534 -0.595 0.010
C4 1.627 1.084 -2.377 1.609 1.082 -2.373 -0.851 1.710 0.732 0.007
O5 1.141 2.089 -1.881 1.128 2.085 -1.913 0.558 -0.491 -0.742 0.009
O6 1.554 -0.089 -1.808 1.579 -0.118 -1.791 0.719 -1.502 -0.188 0.029
C7 0.945 -0.176 -0.528 0.927 -0.183 -0.498 -0.031 0.384 1.466 0.021
C8 1.516 -1.378 0.221 1.521 -1.374 0.212 0.075 0.599 -0.778 0.005
C9 -0.538 -0.318 -0.719 -0.580 -0.287 -0.706 -1.315 2.210 0.795 0.067
C10 -1.319 -0.196 0.617 -1.331 -0.166 0.590 0.559 1.339 -0.970 0.030
C11 -1.880 -1.280 1.248 -1.883 -1.275 1.227 -0.302 0.296 0.420 -0.003
C12 -2.571 -1.128 2.461 -2.549 -1.155 2.441 0.382 -0.948 -0.856 0.026
C13 -2.710 0.121 3.053 -2.680 0.091 3.054 0.897 -0.207 -0.691 0.016
N14 -3.271 0.200 4.301 -3.299 0.210 4.303 -1.197 1.045 1.110 0.023
C15 -2.131 1.252 2.442 -2.126 1.207 2.425 0.145 -2.192 -1.577 0.063
C16 -1.475 1.082 1.208 -1.466 1.076 1.212 -0.157 -0.592 0.859 0.003
H17 5.704 -0.511 -3.558 5.692 -0.512 -3.590 -1.092 0.502 -0.144 0.009
H18 2.400 2.083 -4.086 2.366 2.043 -4.095 -0.092 -0.981 0.332 0.020
H19 1.695 0.467 -4.390 1.663 0.453 -4.397 -0.249 0.006 -0.123 0.004
H20 1.166 0.767 0.020 1.154 0.741 0.032 -0.161 -0.594 -0.343 0.007
H21 1.324 -2.262 -0.382 1.331 -2.286 -0.355 0.058 -0.215 0.176 0.005
H22 1.057 -1.459 1.198 1.070 -1.475 1.197 -0.199 -0.064 0.064 -0.001
H23 2.578 -1.246 0.354 2.596 -1.254 0.327 0.364 -0.113 0.008 0.004
H24 -0.762 -1.230 -1.206 -0.801 -1.241 -1.188 -0.214 -1.111 -0.459 0.006
H25 -0.876 0.516 -1.394 -0.886 0.511 -1.384 0.245 -0.762 0.598 0.004
H26 -1.771 -2.224 0.750 -1.794 -2.252 0.768 -0.125 -0.531 0.196 0.011
H27 -2.945 -2.048 2.923 -2.966 -2.032 2.918 -0.068 0.577 0.066 0.005
H28 -3.668 1.129 4.471 -3.681 1.125 4.482 0.230 -0.670 0.121 0.001
H29 -3.973 -0.508 4.480 -3.978 -0.508 4.494 0.195 0.140 -0.018 -0.001
H30 -2.221 2.190 2.893 -2.218 2.182 2.888 -0.065 1.323 0.559 -0.007
H31 -1.032 1.940 0.744 -1.052 1.955 0.734 0.125 0.294 -0.281 0.002

Sum of the work: 0.402 eV. Energy above the relaxed shape: 0.403 eV

**CC(=O)NC[C@H](F)Br**

atom x y z x0 y0 z0 Fx Fy Fz work
C1 1.795 0.730 1.556 1.788 0.711 1.546 -1.772 -1.292 -0.167 0.019
C2 0.702 0.783 0.436 0.749 0.797 0.459 2.725 -0.394 2.079 0.085
O3 0.089 1.787 0.249 0.108 1.808 0.238 -1.405 1.615 -0.551 0.007
N4 0.562 -0.334 -0.282 0.557 -0.341 -0.268 -0.697 -0.795 -0.886 -0.002
C5 -0.500 -0.407 -1.277 -0.488 -0.401 -1.262 0.150 0.956 0.922 0.011
C6 -1.846 -0.594 -0.630 -1.840 -0.596 -0.616 -0.062 -0.154 0.552 0.004
F7 -1.852 -1.795 0.063 -1.856 -1.778 0.071 -0.071 0.591 -0.244 0.004
Br8 -3.230 -0.659 -1.987 -3.214 -0.648 -1.978 0.120 0.038 0.169 0.002
H9 1.253 0.648 2.518 1.279 0.639 2.506 0.350 0.087 -0.460 0.007
H10 2.353 1.624 1.551 2.369 1.629 1.543 0.508 1.030 -0.081 0.007
H11 2.461 -0.124 1.462 2.450 -0.143 1.431 0.013 -0.054 -0.035 0.001
H12 0.999 -1.181 0.028 0.997 -1.192 0.030 -0.018 0.015 -0.011 0.000
H13 -0.525 0.511 -1.849 -0.501 0.533 -1.819 0.058 0.275 0.039 0.004
H14 -0.274 -1.182 -1.940 -0.294 -1.226 -1.944 0.134 -1.343 -0.947 0.030
H15 -2.074 0.234 0.065 -2.100 0.208 0.064 -0.033 -0.574 -0.378 0.008

Sum of the work: 0.187 eV. Energy above the relaxed shape: 0.188 eV

**C=C/C=C(\CC=C)C(=O)CC=C**

atom x y z x0 y0 z0 Fx Fy Fz work
C1 2.080 -2.614 0.226 2.085 -2.617 0.231 1.356 -0.114 0.244 0.004
C2 1.844 -1.385 -0.221 1.837 -1.391 -0.249 0.248 0.512 -0.452 0.004
C3 0.496 -0.910 -0.467 0.489 -0.907 -0.472 -0.240 -1.234 0.592 -0.002
C4 0.212 0.296 -0.953 0.171 0.314 -0.951 -2.147 0.825 -0.373 0.051
C5 1.215 1.325 -1.342 1.199 1.339 -1.338 -1.213 0.660 0.532 0.015
C6 1.697 2.154 -0.197 1.715 2.165 -0.190 -0.325 -0.040 2.703 0.006
C7 1.398 1.991 1.147 1.445 1.969 1.099 0.745 -0.115 -4.716 0.132
C8 -1.265 0.735 -1.075 -1.248 0.740 -1.072 1.329 1.004 -0.171 0.014
O9 -1.517 1.872 -1.471 -1.522 1.848 -1.494 0.112 -1.121 0.295 0.010
C10 -2.368 -0.176 -0.603 -2.371 -0.181 -0.616 -0.294 -0.121 -0.055 0.001
C11 -2.568 -0.028 0.886 -2.571 -0.068 0.868 0.374 -3.616 0.414 0.068
C12 -2.528 -1.112 1.739 -2.532 -1.095 1.714 -0.167 3.931 -2.289 0.062
H13 1.278 -3.267 0.440 1.278 -3.299 0.467 -0.732 -0.664 0.205 0.013
H14 3.094 -2.984 0.417 3.094 -2.962 0.401 -0.505 0.220 -0.144 0.004
H15 2.677 -0.713 -0.447 2.661 -0.724 -0.464 -0.285 -0.205 0.162 0.002
H16 -0.313 -1.625 -0.182 -0.303 -1.594 -0.200 0.727 0.758 -0.314 0.018
H17 0.750 2.020 -2.053 0.750 2.013 -2.068 0.099 -0.278 -0.016 0.001
H18 2.025 0.845 -1.813 2.042 0.857 -1.836 1.154 -0.418 -0.688 0.015
H19 2.339 2.976 -0.467 2.365 2.986 -0.472 0.156 0.150 -0.052 0.003
H20 0.800 1.187 1.430 0.802 1.166 1.432 -0.953 -1.097 0.696 0.011
H21 1.859 2.601 1.833 1.863 2.617 1.854 0.701 1.266 1.511 0.027
H22 -3.268 0.147 -1.125 -3.263 0.168 -1.136 -0.028 0.091 -0.003 0.001
H23 -2.189 -1.217 -0.892 -2.190 -1.217 -0.895 0.026 0.175 0.232 0.000
H24 -2.769 0.933 1.243 -2.756 0.932 1.244 -0.224 1.305 0.543 -0.002
H25 -2.665 -0.951 2.748 -2.688 -0.956 2.774 -0.320 0.186 1.969 0.029
H26 -2.333 -2.063 1.408 -2.349 -2.104 1.368 0.404 -2.064 -0.825 0.056

Sum of the work: 0.543 eV. Energy above the relaxed shape: 0.542 eV